Computed isomers (gas phase, 298.15 K)

C11H15O4P (±0.03 eV)

{"isomer": "CP(C)COC(=O)OCOc1ccccc1", "enthalpy_above_the_lowest_of_these_ev": 2.510}
{"isomer": "COP(=O)(OC)c1cccc(CC(C)=O)c1", "enthalpy_above_the_lowest_of_these_ev": 0.000}

C12H13F (±0.01 eV)

{"isomer": "Fc1ccc([C@H]2C[C@@H]2C2CC2)cc1", "enthalpy_above_the_lowest_of_these_ev": 0.000}
{"isomer": "Fc1ccc([C@H]2C[C@H]2C2CC2)cc1", "enthalpy_above_the_lowest_of_these_ev": 0.005}

C15H24N4O (±0.013 eV)

{"isomer": "O=C(Nc1ncn[nH]1)[C@H]1CCCCC[C@H]2CCCC[C@@H]21", "enthalpy_above_the_lowest_of_these_ev": 0.026}
{"isomer": "O=C(Nc1ncn[nH]1)[C@H]1CCCCC[C@@H]2CCCC[C@@H]21", "enthalpy_above_the_lowest_of_these_ev": 0.018}
{"isomer": "O=C(Nc1ncn[nH]1)[C@H]1CCCCC[C@@H]2CCCC[C@H]21", "enthalpy_above_the_lowest_of_these_ev": 0.000}
{"isomer": "O=C(Nc1ncn[nH]1)[C@H]1CCCCC[C@H]2CCCC[C@H]21", "enthalpy_above_the_lowest_of_these_ev": 0.295}